Calculated conformers of CC[C@@H](NCl)C(=O)O (gas phase, atoms numbered as in the SMILES, hydrogens last, from a machine-learned potential, ±0.4 kJ/mol)

conformer: shape | energy above the lowest (kJ/mol)
1: C1-C2-C3-N4 -60°; C2-C3-N4-Cl5 -168°; C2-C3-C6-O7 -99°; C3-C6-O8-H16 -178° | 0.00
2: C1-C2-C3-N4 176°; C2-C3-N4-Cl5 -180°; C2-C3-C6-O7 102°; C3-C6-O8-H16 180° | 3.04
3: C1-C2-C3-N4 52°; C2-C3-N4-Cl5 62°; C2-C3-C6-O7 -153°; C3-C6-O8-H16 177° | 3.34
4: C1-C2-C3-N4 56°; C2-C3-N4-Cl5 68°; C2-C3-C6-O7 10°; C3-C6-O8-H16 180° | 4.00
5: C1-C2-C3-N4 -54°; C2-C3-N4-Cl5 -51°; C2-C3-C6-O7 -97°; C3-C6-O8-H16 -177° | 5.73

16
CC[C@@H](NCl)C(=O)O conformer 1, 0.00 kJ/mol
C -0.669 1.376 1.005
C -0.802 -0.138 0.907
C -0.206 -0.735 -0.374
N -0.888 -0.162 -1.529
Cl -0.475 -1.078 -2.958
C 1.288 -0.474 -0.414
O 1.809 0.414 -1.036
O 1.967 -1.322 0.377
H -1.098 1.729 1.941
H -1.199 1.873 0.194
H 0.373 1.692 0.974
H -0.312 -0.617 1.755
H -1.853 -0.423 0.930
H -0.374 -1.810 -0.377
H -0.458 0.741 -1.720
H 2.897 -1.067 0.325

16
CC[C@@H](NCl)C(=O)O conformer 2, 3.04 kJ/mol
C -0.363 -0.546 1.901
C -0.820 -0.657 0.453
C 0.312 -0.418 -0.548
N -0.227 -0.651 -1.885
Cl 1.022 -0.400 -3.078
C 0.899 0.967 -0.353
O 1.929 1.214 0.210
O 0.085 1.920 -0.857
H -1.193 -0.746 2.574
H 0.023 0.447 2.128
H 0.428 -1.264 2.115
H -1.218 -1.651 0.253
H -1.620 0.059 0.255
H 1.120 -1.127 -0.379
H -0.895 0.087 -2.091
H 0.519 2.767 -0.697

16
CC[C@@H](NCl)C(=O)O conformer 3, 3.34 kJ/mol
C 1.574 1.364 -0.403
C 0.146 0.847 -0.485
C 0.028 -0.585 0.015
N 0.618 -0.775 1.339
Cl -0.206 0.222 2.517
C -1.379 -1.165 -0.046
O -1.772 -2.035 0.686
O -2.123 -0.651 -1.039
H 1.924 1.383 0.626
H 1.635 2.372 -0.807
H 2.253 0.730 -0.974
H -0.522 1.485 0.092
H -0.210 0.869 -1.514
H 0.632 -1.228 -0.636
H 0.369 -1.712 1.644
H -2.967 -1.120 -1.016

16
CC[C@@H](NCl)C(=O)O conformer 4, 4.00 kJ/mol
C 1.517 0.044 -1.587
C 0.442 0.708 -0.742
C -0.373 -0.299 0.049
N 0.467 -1.155 0.892
Cl 1.187 -0.216 2.178
C -1.501 0.375 0.818
O -1.856 1.514 0.693
O -2.101 -0.494 1.660
H 2.058 0.789 -2.167
H 1.081 -0.672 -2.285
H 2.230 -0.491 -0.964
H -0.249 1.274 -1.366
H 0.885 1.423 -0.049
H -0.850 -1.003 -0.642
H -0.140 -1.794 1.397
H -2.797 -0.003 2.114